# Reaction enthalpies from bond strengths (computed, isolated molecules, 298.15 K, bond dissociation enthalpies in kJ/mol, ±3 kJ/mol)

CCC1CCC(c2ccc(OC)cc2)C1=O + water (O) -> COc1ccc(O)cc1 + CCC1CCCC1=O
Broken: C-C in CCC1CCC(c2ccc(OC)cc2)C1=O 394.7, O-H in water (O) 496.4
Formed: C-O in COc1ccc(O)cc1 463.5, C-H in CCC1CCCC1=O 383.1
ΔH = 891.1 - 846.6 = 44.5 kJ/mol